Bond strengths (computed, isolated molecules, 298.15 K, ±2 kJ/mol)

Fc1ccc(Cc2ccccc2)cc1:

bond	radicals formed	bond dissociation enthalpy (kJ/mol)
C-F	fluorine atom, [F] + [c]1ccc(Cc2ccccc2)cc1	529.8
C-C	Fc1cc[c]cc1 + benzyl radical, [CH2]c1ccccc1	381.9
C-C	[CH2]c1ccc(F)cc1 + phenyl radical, [c]1ccccc1	379.0
C-H	Fc1[c]cc(Cc2ccccc2)cc1 + hydrogen atom, [H]	481.3
C-H	Fc1c[c]c(Cc2ccccc2)cc1 + hydrogen atom, [H]	472.2
C-H	Fc1ccc([CH]c2ccccc2)cc1 + hydrogen atom, [H]	347.7
C-H	Fc1ccc(Cc2[c]cccc2)cc1 + hydrogen atom, [H]	471.1
C-H	Fc1ccc(Cc2c[c]ccc2)cc1 + hydrogen atom, [H]	470.9
C-H	Fc1ccc(Cc2cc[c]cc2)cc1 + hydrogen atom, [H]	472.6

CN(C)C(CC#N)CCC#N:

bond	radicals formed	bond dissociation enthalpy (kJ/mol)
C-N	methyl radical, [CH3] + C[N]C(CC#N)CCC#N	327.2
C-N	C[N]C + N#CC[CH]CCC#N	332.0
C-C	CN(C)[CH]CCC#N + [CH2]C#N	310.9
C-C	[CH2]C(CCC#N)N(C)C + [C]#N	505.5
C-C	CN(C)[CH]CC#N + [CH2]CC#N	345.4
C-C	[CH2]C(CC#N)N(C)C + [CH2]C#N	352.6
C-C	[CH2]CC(CC#N)N(C)C + [C]#N	508.0
C-H	[CH2]N(C)C(CC#N)CCC#N + hydrogen atom, [H]	383.6
C-H	CN(C)[C](CC#N)CCC#N + hydrogen atom, [H]	389.4
C-H	CN(C)C([CH]C#N)CCC#N + hydrogen atom, [H]	395.4
C-H	CN(C)C([CH]CC#N)CC#N + hydrogen atom, [H]	420.4
C-H	CN(C)C(CC#N)C[CH]C#N + hydrogen atom, [H]	392.1

C#CC(C)F:

bond	radicals formed	bond dissociation enthalpy (kJ/mol)
C-C	[C]#C + C[CH]F	510.6
C-C	C#C[CH]F + methyl radical, [CH3]	342.4
C-F	C#C[CH]C + fluorine atom, [F]	418.4
C-H	[C]#CC(C)F + hydrogen atom, [H]	558.9
C-H	C#C[C](C)F + hydrogen atom, [H]	367.4
C-H	C#CC([CH2])F + hydrogen atom, [H]	435.0

CCCC(C)(C)C(N)=O:

bond	radicals formed	bond dissociation enthalpy (kJ/mol)
C-C	methyl radical, [CH3] + [CH2]CC(C)(C)C(N)=O	372.7
C-C	ethyl radical, [CH2]C + [CH2]C(C)(C)C(N)=O	367.7
C-C	[CH2]CC + C[C](C)C(N)=O	334.7
C-C	CCC[C](C)C(N)=O + methyl radical, [CH3]	337.9
C-C	CCC[C](C)C + N[C]=O	350.7
C-N	CCCC(C)(C)[C]=O + amino radical, [NH2]	406.7
C-H	[CH2]CCC(C)(C)C(N)=O + hydrogen atom, [H]	425.4
C-H	C[CH]CC(C)(C)C(N)=O + hydrogen atom, [H]	411.7
C-H	CC[CH]C(C)(C)C(N)=O + hydrogen atom, [H]	410.9
C-H	[CH2]C(C)(CCC)C(N)=O + hydrogen atom, [H]	422.2
N-H	CCCC(C)(C)C([NH])=O + hydrogen atom, [H]	468.7

C(=Cc1ccco1)=Cc1ccco1:

bond	radicals formed	bond dissociation enthalpy (kJ/mol)
C-C	[CH]=C=Cc1ccco1 + [c]1ccco1	399.1
C-H	[C](=C=Cc1ccco1)c1ccco1 + hydrogen atom, [H]	331.7
C-H	C(=Cc1[c]cco1)=Cc1ccco1 + hydrogen atom, [H]	502.5
C-H	C(=Cc1c[c]co1)=Cc1ccco1 + hydrogen atom, [H]	501.3
C-H	C(=Cc1cc[c]o1)=Cc1ccco1 + hydrogen atom, [H]	501.5

O=[N+]([O-])c1ccc(-c2ccc(Cl)cc2)s1:

bond	radicals formed	bond dissociation enthalpy (kJ/mol)
C-C	O=[N+]([O-])c1cc[c]s1 + Clc1cc[c]cc1	518.6
C-Cl	O=[N+]([O-])c1ccc(-c2cc[c]cc2)s1 + chlorine atom, [Cl]	405.7
C-H	O=[N+]([O-])c1[c]cc(-c2ccc(Cl)cc2)s1 + hydrogen atom, [H]	495.4
C-H	O=[N+]([O-])c1c[c]c(-c2ccc(Cl)cc2)s1 + hydrogen atom, [H]	483.9
C-H	O=[N+]([O-])c1ccc(-c2[c]cc(Cl)cc2)s1 + hydrogen atom, [H]	472.9
C-H	O=[N+]([O-])c1ccc(-c2c[c]c(Cl)cc2)s1 + hydrogen atom, [H]	480.1
C-N	O=[N+][O-] + Clc1ccc(-c2cc[c]s2)cc1	312.1

Nc1cc(C(=O)O)no1:

bond	radicals formed	bond dissociation enthalpy (kJ/mol)
C-N	amino radical, [NH2] + O=C(O)c1c[c]on1	479.2
C-C	Nc1c[c]no1 + O=[C]O	447.7
C-O	Nc1cc([C]=O)no1 + hydroxyl radical, [OH]	460.5
N-H	[NH]c1cc(C(=O)O)no1 + hydrogen atom, [H]	372.9
C-H	Nc1[c]c(C(=O)O)no1 + hydrogen atom, [H]	518.1
O-H	Nc1cc(C([O])=O)no1 + hydrogen atom, [H]	467.2

C=CCCN(C)C=CB(O)O:

bond	radicals formed	bond dissociation enthalpy (kJ/mol)
C-C	vinyl radical, [CH]=C + [CH2]CN(C)C=CB(O)O	422.3
C-C	allyl radical, [CH2]C=C + [CH2]N(C)C=CB(O)O	274.9
C-N	[CH2]CC=C + C[N]C=CB(O)O	282.7
C-N	C=CCC[N]C=CB(O)O + methyl radical, [CH3]	299.6
C-N	C=CCC[N]C + [CH]=CB(O)O	409.3
C-B	[CH]=CN(C)CCC=C + O[B]O	510.9
B-O	C=CCCN(C)C=C[B]O + hydroxyl radical, [OH]	618.2
C-H	[CH]=CCCN(C)C=CB(O)O + hydrogen atom, [H]	465.4
C-H	C=[C]CCN(C)C=CB(O)O + hydrogen atom, [H]	452.0
C-H	C=C[CH]CN(C)C=CB(O)O + hydrogen atom, [H]	357.0
C-H	C=CC[CH]N(C)C=CB(O)O + hydrogen atom, [H]	379.8
C-H	[CH2]N(C=CB(O)O)CCC=C + hydrogen atom, [H]	381.1
C-H	C=CCCN(C)[C]=CB(O)O + hydrogen atom, [H]	440.8
C-H	C=CCCN(C)C=[C]B(O)O + hydrogen atom, [H]	457.2
O-H	C=CCCN(C)C=CB([O])O + hydrogen atom, [H]	480.1